Conformers (calculated, isolated molecules, atoms numbered as in the SMILES, hydrogens last, ±0.004 eV)

**CC#C[C@]1(Br)[C@H](CO)[C@](B(O)O)(P(C)C)CCN1CCO**

| conformer | shape | energy above the lowest (eV) |
| --- | --- | --- |
| 1 | C4-C6-C7-O8 153°; C6-C7-O8-H28 90°; C6-C9-B10-O11 139°; C9-B10-O11-H29 -12°; C9-B10-O12-H30 177°; C3 on C4 equatorial; Br5 on C4 axial; C7 on C6 axial; B10 on C9 axial; P13 on C9 equatorial; C19 on N18 equatorial | 0.000 |
| 2 | C4-C6-C7-O8 150°; C6-C7-O8-H28 -172°; C6-C9-B10-O11 -62°; C9-B10-O11-H29 6°; C9-B10-O12-H30 177°; C3 on C4 equatorial; Br5 on C4 axial; C7 on C6 axial; B10 on C9 axial; P13 on C9 equatorial; C19 on N18 equatorial | 0.046 |

**CC#C[C@]1(Br)[C@H](CO)[C@@](B(O)O)(P(C)C)CCN1CCO**

| conformer | shape | energy above the lowest (eV) |
| --- | --- | --- |
| 1 | C4-C6-C7-O8 77°; C6-C7-O8-H28 -41°; C6-C9-B10-O11 17°; C9-B10-O11-H29 -11°; C9-B10-O12-H30 -177° | 0.000 |
| 2 | C4-C6-C7-O8 126°; C6-C7-O8-H28 176°; C6-C9-B10-O11 35°; C9-B10-O11-H29 -22°; C9-B10-O12-H30 -178°; C3 on C4 equatorial; Br5 on C4 axial; C7 on C6 axial; B10 on C9 equatorial; P13 on C9 axial; C19 on N18 equatorial; hydrogen bond O11-H···O8 1.96 Å | 0.045 |
| 3 | C4-C6-C7-O8 -160°; C6-C7-O8-H28 135°; C6-C9-B10-O11 58°; C9-B10-O11-H29 179°; C9-B10-O12-H30 9°; C3 on C4 equatorial; Br5 on C4 axial; C7 on C6 axial; B10 on C9 equatorial; P13 on C9 axial; C19 on N18 equatorial | 0.048 |

**CC#C[C@]1(Br)[C@@H](CO)[C@@](B(O)O)(P(C)C)CCN1CCO**

| conformer | shape | energy above the lowest (eV) |
| --- | --- | --- |
| 1 | C4-C6-C7-O8 57°; C6-C7-O8-H28 -39°; C6-C9-B10-O11 -140°; C9-B10-O11-H29 -174°; C9-B10-O12-H30 -12°; C3 on C4 axial; Br5 on C4 equatorial; C7 on C6 axial; B10 on C9 axial; P13 on C9 equatorial; C19 on N18 equatorial; hydrogen bond O8-H···N18 2.00 Å | 0.000 |
| 2 | C4-C6-C7-O8 59°; C6-C7-O8-H28 -48°; C6-C9-B10-O11 48°; C9-B10-O11-H29 -11°; C9-B10-O12-H30 5°; C3 on C4 axial; Br5 on C4 equatorial; C7 on C6 axial; B10 on C9 axial; P13 on C9 equatorial; C19 on N18 equatorial; hydrogen bond O8-H···N18 2.09 Å | 0.062 |
| 3 | C4-C6-C7-O8 -124°; C6-C7-O8-H28 -75°; C6-C9-B10-O11 54°; C9-B10-O11-H29 177°; C9-B10-O12-H30 -179°; C3 on C4 equatorial; Br5 on C4 axial; C7 on C6 equatorial; B10 on C9 equatorial; P13 on C9 axial; C19 on N18 equatorial; hydrogen bond O8-H···O11 1.99 Å | 0.069 |
| 4 | C4-C6-C7-O8 -167°; C6-C7-O8-H28 45°; C6-C9-B10-O11 -15°; C9-B10-O11-H29 -172°; C9-B10-O12-H30 175°; C3 on C4 equatorial; Br5 on C4 axial; C7 on C6 equatorial; B10 on C9 equatorial; P13 on C9 axial; C19 on N18 equatorial; hydrogen bond O8-H···O11 2.17 Å | 0.101 |
| 5 | C4-C6-C7-O8 -131°; C6-C7-O8-H28 -173°; C6-C9-B10-O11 -137°; C9-B10-O11-H29 -173°; C9-B10-O12-H30 -178°; C3 on C4 axial; Br5 on C4 equatorial; C7 on C6 axial; B10 on C9 axial; P13 on C9 equatorial; C19 on N18 equatorial | 0.210 |

**CC#C[C@]1(Br)S[C@H](O)C[C@H]1Cl**

| conformer | shape | energy above the lowest (eV) |
| --- | --- | --- |
| 1 | S6-C7-O8-H16 48° | 0.000 |
| 2 | S6-C7-O8-H16 162° | 0.092 |
| 3 | S6-C7-O8-H16 70° | 0.135 |